Calculated bond lengths and angles (isolated molecules, atoms numbered as in the SMILES, hydrogens last)

O=C(C[C@@H]1NC[C@H]2NCN[C@H]2N1)c1ccccc1:

bond: length (Å)
- O1=C2: 1.218
- C2-C3: 1.510
- C3-C4: 1.526
- C4-N5: 1.458
- N5-C6: 1.457
- C6-C7: 1.524
- C7-N8: 1.464
- N8-C9: 1.467
- C9-N10: 1.474
- N10-C11: 1.460
- C11-N12: 1.458
- C2-C13: 1.494
- C13:C14: 1.396
- C14:C15: 1.391
- C15:C16: 1.390
- C16:C17: 1.393
- C17:C18: 1.386
- N12-C4: 1.451
- C18:C13: 1.397
- C11-C7: 1.541
- C3-H19: 1.087
- C3-H20: 1.090
- C4-H21: 1.099
- N5-H22: 1.013
- C6-H23: 1.088
- C6-H24: 1.099
- C7-H25: 1.089
- N8-H26: 1.012
- C9-H27: 1.090
- C9-H28: 1.089
- N10-H29: 1.008
- C11-H30: 1.096
- N12-H31: 1.015
- C14-H32: 1.081
- C15-H33: 1.081
- C16-H34: 1.081
- C17-H35: 1.081
- C18-H36: 1.080

angle: value (degrees)
- O1-C2-C3: 120.3
- O1-C2-C13: 120.4
- C3-C2-C13: 119.2
- C2-C3-C4: 110.1
- C3-C4-N5: 109.8
- C3-C4-N12: 109.8
- N5-C4-N12: 110.4
- C4-N5-C6: 109.9
- N5-C6-C7: 108.8
- C6-C7-N8: 110.2
- C6-C7-C11: 111.4
- N8-C7-C11: 104.2
- C7-N8-C9: 104.0
- N8-C9-N10: 107.6

C#C[C@@](COC)(COc1nnsn1)NO:

bond: length (Å)
- C1#C2: 1.205
- C2-C3: 1.469
- C3-C4: 1.529
- C4-O5: 1.402
- O5-C6: 1.411
- C3-C7: 1.529
- C7-O8: 1.434
- O8-C9: 1.318
- C9:N10: 1.377
- N10:N11: 1.287
- N11:S12: 1.657
- S12:N13: 1.626
- C3-N14: 1.468
- N14-O15: 1.427
- N13:C9: 1.315
- C1-H16: 1.062
- C4-H17: 1.097
- C4-H18: 1.094
- C6-H19: 1.085
- C6-H20: 1.093
- C6-H21: 1.094
- C7-H22: 1.087
- C7-H23: 1.084
- N14-H24: 1.015
- O15-H25: 0.966

angle: value (degrees)
- C1-C2-C3: 179.3
- C2-C3-C4: 110.8
- C2-C3-C7: 108.1
- C2-C3-N14: 113.1
- C4-C3-C7: 110.3
- C4-C3-N14: 105.6
- C7-C3-N14: 108.8
- C3-C4-O5: 108.5
- C4-O5-C6: 111.4
- C3-C7-O8: 110.7
- C7-O8-C9: 118.7
- O8-C9-N10: 115.9
- O8-C9-N13: 126.6
- N10-C9-N13: 117.6

C=C[C@@H]1CC[C@@H]2SCS[C@@H]2[C@@H]1S:

bond: length (Å)
- C1=C2: 1.333
- C2-C3: 1.502
- C3-C4: 1.535
- C4-C5: 1.525
- C5-C6: 1.523
- C6-S7: 1.807
- S7-C8: 1.803
- C8-S9: 1.819
- S9-C10: 1.830
- C10-C11: 1.533
- C11-S12: 1.815
- C11-C3: 1.542
- C10-C6: 1.530
- C1-H13: 1.083
- C1-H14: 1.081
- C2-H15: 1.082
- C3-H16: 1.092
- C4-H17: 1.090
- C4-H18: 1.094
- C5-H19: 1.092
- C5-H20: 1.090
- C6-H21: 1.094
- C8-H22: 1.088
- C8-H23: 1.087
- C10-H24: 1.089
- C11-H25: 1.095
- S12-H26: 1.339

angle: value (degrees)
- C1-C2-C3: 123.1
- C2-C3-C4: 111.5
- C2-C3-C11: 115.4
- C4-C3-C11: 108.4
- C3-C4-C5: 112.2
- C4-C5-C6: 110.9
- C5-C6-S7: 113.2
- C5-C6-C10: 113.0
- S7-C6-C10: 106.5
- C6-S7-C8: 93.5
- S7-C8-S9: 109.3
- C8-S9-C10: 97.2
- S9-C10-C11: 113.4
- S9-C10-C6: 108.5

C#CN1CCN(N(C)C)CC1:

bond: length (Å)
- C1#C2: 1.207
- C2-N3: 1.349
- N3-C4: 1.464
- C4-C5: 1.515
- C5-N6: 1.453
- N6-N7: 1.429
- N7-C8: 1.457
- N7-C9: 1.450
- N6-C10: 1.459
- C10-C11: 1.515
- C11-N3: 1.463
- C1-H12: 1.060
- C4-H13: 1.096
- C4-H14: 1.088
- C5-H15: 1.088
- C5-H16: 1.100
- C8-H17: 1.098
- C8-H18: 1.088
- C8-H19: 1.088
- C9-H20: 1.089
- C9-H21: 1.099
- C9-H22: 1.086
- C10-H23: 1.099
- C10-H24: 1.090
- C11-H25: 1.096
- C11-H26: 1.088

angle: value (degrees)
- C1-C2-N3: 179.1
- C2-N3-C4: 114.7
- C2-N3-C11: 114.6
- C4-N3-C11: 112.3
- N3-C4-C5: 109.5
- C4-C5-N6: 109.3
- C5-N6-N7: 110.1
- C5-N6-C10: 110.3
- N7-N6-C10: 115.2
- N6-N7-C8: 114.6
- N6-N7-C9: 109.3
- C8-N7-C9: 111.1
- N6-C10-C11: 108.9
- C10-C11-N3: 109.1

NCn1nnnc1Cl:

bond: length (Å)
- N1-C2: 1.428
- C2-N3: 1.469
- N3:N4: 1.345
- N4:N5: 1.292
- N5:N6: 1.360
- N6:C7: 1.309
- C7-Cl8: 1.691
- C7:N3: 1.341
- N1-H9: 1.010
- N1-H10: 1.010
- C2-H11: 1.086
- C2-H12: 1.085

angle: value (degrees)
- N1-C2-N3: 115.3
- C2-N3-N4: 121.8
- C2-N3-C7: 130.9
- N4-N3-C7: 107.0
- N3-N4-N5: 106.8
- N4-N5-N6: 111.2
- N5-N6-C7: 104.6
- N6-C7-Cl8: 126.6
- N6-C7-N3: 110.3
- Cl8-C7-N3: 123.1

C/N=C(/CS(C)(=O)=O)C1CC1:

bond: length (Å)
- C1-N2: 1.455
- N2=C3: 1.277
- C3-C4: 1.508
- C4-S5: 1.785
- S5-C6: 1.763
- S5=O7: 1.433
- S5=O8: 1.438
- C3-C9: 1.491
- C9-C10: 1.515
- C10-C11: 1.498
- C11-C9: 1.501
- C1-H12: 1.091
- C1-H13: 1.092
- C1-H14: 1.086
- C4-H15: 1.089
- C4-H16: 1.088
- C6-H17: 1.088
- C6-H18: 1.086
- C6-H19: 1.086
- C9-H20: 1.083
- C10-H21: 1.079
- C10-H22: 1.079
- C11-H23: 1.079
- C11-H24: 1.079

angle: value (degrees)
- C1-N2-C3: 117.6
- N2-C3-C4: 116.0
- N2-C3-C9: 124.0
- C4-C3-C9: 120.0
- C3-C4-S5: 113.0
- C4-S5-C6: 104.0
- C4-S5-O7: 107.5
- C4-S5-O8: 107.9
- C6-S5-O7: 108.6
- C6-S5-O8: 108.1
- O7-S5-O8: 119.7
- C3-C9-C10: 121.1
- C3-C9-C11: 123.6
- C10-C9-C11: 59.6